**Reaction energies, computed (gas phase, 298.15 K, ±0.7 kcal/mol)**

| reaction | type | reaction enthalpy (kcal/mol) | ΔG (kcal/mol) |
| --- | --- | --- | --- |
| CCO (ethanol) + CN(C)C(N)C(=O)O -> CCOC(=O)C(N)N(C)C + O (water) | reverse of the hydrolysis of the C(=O)-O bond | -5.2 | -3.5 |
| CCOC(C)=O (ethyl acetate) + CN(C)CN -> CCOC(=O)C(N)N(C)C + C (methane) | reverse of the exchange of groups with methane | -3.0 | 0.5 |
| CCOC(=O)C(N)N(C)CCl + Cl (hydrogen chloride) -> CCOC(=O)C(N)N(C)C + ClCl (chlorine) | reverse of the chlorination of a saturated carbon | 33.8 | 33.3 |
| CN(C)C(N)C(=O)OCCCl + Cl (hydrogen chloride) -> CCOC(=O)C(N)N(C)C + ClCl (chlorine) | reverse of the chlorination of a saturated carbon | 27.1 | 26.5 |